Reaction enthalpies from bond strengths (calculated, isolated molecules, 298.15 K, bond dissociation enthalpies in kcal/mol, machine-learned potential, ±0.6 kcal/mol)

CC(=O)C1CCC(=O)C(CN)C1 + chlorine, ClCl -> NCCl + CC(=O)C1CCC(=O)C(Cl)C1: ΔH -24.1 kcal/mol
  broken: C-C in CC(=O)C1CCC(=O)C(CN)C1 76.3, Cl-Cl in chlorine, ClCl 57.8
  formed: C-Cl in NCCl 81.9, C-Cl in CC(=O)C1CCC(=O)C(Cl)C1 76.3